# Effects of one substituent, computed (isolated molecules, 298.15 K, ±0.03 eV)

## Bond dissociation enthalpy

substituent,molecule,product,bond dissociation enthalpy (eV)
H,c1ccc(CCc2ccccc2)cc1,[c]1ccccc1 + [CH2]Cc1ccccc1,4.508
methyl,Cc1cccc(CCc2ccccc2)c1,Cc1c[c]ccc1 + [CH2]Cc1ccccc1,4.513
fluoro,Fc1cccc(CCc2ccccc2)c1,Fc1c[c]ccc1 + [CH2]Cc1ccccc1,4.530
ethynyl,C#Cc1cccc(CCc2ccccc2)c1,C#Cc1c[c]ccc1 + [CH2]Cc1ccccc1,4.533
methoxy,COc1cccc(CCc2ccccc2)c1,COc1c[c]ccc1 + [CH2]Cc1ccccc1,4.539
mercapto,Sc1cccc(CCc2ccccc2)c1,Sc1c[c]ccc1 + [CH2]Cc1ccccc1,4.541
methoxycarbonyl,COC(=O)c1cccc(CCc2ccccc2)c1,COC(=O)c1c[c]ccc1 + [CH2]Cc1ccccc1,4.543
ethyl,CCc1cccc(CCc2ccccc2)c1,CCc1c[c]ccc1 + [CH2]Cc1ccccc1,4.543
acetamido,CC(=O)Nc1cccc(CCc2ccccc2)c1,CC(=O)Nc1c[c]ccc1 + [CH2]Cc1ccccc1,4.546
vinyl,C=Cc1cccc(CCc2ccccc2)c1,C=Cc1c[c]ccc1 + [CH2]Cc1ccccc1,4.547
isopropyl,CC(C)c1cccc(CCc2ccccc2)c1,CC(C)c1c[c]ccc1 + [CH2]Cc1ccccc1,4.547
carboxy,O=C(O)c1cccc(CCc2ccccc2)c1,O=C(O)c1c[c]ccc1 + [CH2]Cc1ccccc1,4.547
formyl,O=Cc1cccc(CCc2ccccc2)c1,O=Cc1c[c]ccc1 + [CH2]Cc1ccccc1,4.549
tert-butyl,CC(C)(C)c1cccc(CCc2ccccc2)c1,CC(C)(C)c1c[c]ccc1 + [CH2]Cc1ccccc1,4.552
aminomethyl,NCc1cccc(CCc2ccccc2)c1,NCc1c[c]ccc1 + [CH2]Cc1ccccc1,4.566
trifluoromethyl,FC(F)(F)c1cccc(CCc2ccccc2)c1,FC(F)(F)c1c[c]ccc1 + [CH2]Cc1ccccc1,4.567
acetyl,CC(=O)c1cccc(CCc2ccccc2)c1,CC(=O)c1c[c]ccc1 + [CH2]Cc1ccccc1,4.572
hydroxymethyl,OCc1cccc(CCc2ccccc2)c1,OCc1c[c]ccc1 + [CH2]Cc1ccccc1,4.575
nitro,O=[N+]([O-])c1cccc(CCc2ccccc2)c1,O=[N+]([O-])c1c[c]ccc1 + [CH2]Cc1ccccc1,4.578
carbamoyl,NC(=O)c1cccc(CCc2ccccc2)c1,NC(=O)c1c[c]ccc1 + [CH2]Cc1ccccc1,4.617

## Hydrolysis of the C(=O)-N bond with O

substituent,molecule,product,reaction enthalpy (eV)
fluoro,CC(C)c1cccc(C(=O)NCF)c1,CC(C)c1cccc(C(=O)O)c1 + NCF,-0.003
chloro,CC(C)c1cccc(C(=O)NCCl)c1,CC(C)c1cccc(C(=O)O)c1 + NCCl,0.030
trifluoromethyl,CC(C)c1cccc(C(=O)NCC(F)(F)F)c1,CC(C)c1cccc(C(=O)O)c1 + NCC(F)(F)F,0.117
nitro,CC(C)c1cccc(C(=O)NC[N+](=O)[O-])c1,CC(C)c1cccc(C(=O)O)c1 + NC[N+](=O)[O-],0.144
methoxy,COCNC(=O)c1cccc(C(C)C)c1,CC(C)c1cccc(C(=O)O)c1 + COCN,0.148
ethynyl,C#CCNC(=O)c1cccc(C(C)C)c1,C#CCN + CC(C)c1cccc(C(=O)O)c1,0.172
acetoxy,CC(=O)OCNC(=O)c1cccc(C(C)C)c1,CC(=O)OCN + CC(C)c1cccc(C(=O)O)c1,0.183
carboxy,CC(C)c1cccc(C(=O)NCC(=O)O)c1,CC(C)c1cccc(C(=O)O)c1 + NCC(=O)O,0.212
methylsulfonyl,CC(C)c1cccc(C(=O)NCS(C)(=O)=O)c1,CC(C)c1cccc(C(=O)O)c1 + CS(=O)(=O)CN,0.215
dimethylamino,CC(C)c1cccc(C(=O)NCN(C)C)c1,CC(C)c1cccc(C(=O)O)c1 + CN(C)CN,0.222
methoxycarbonyl,COC(=O)CNC(=O)c1cccc(C(C)C)c1,CC(C)c1cccc(C(=O)O)c1 + COC(=O)CN,0.232
hydroxymethyl,CC(C)c1cccc(C(=O)NCCO)c1,CC(C)c1cccc(C(=O)O)c1 + NCCO,0.232
hydroxy,CC(C)c1cccc(C(=O)NCO)c1,CC(C)c1cccc(C(=O)O)c1 + NCO,0.236
cyclopropyl,CC(C)c1cccc(C(=O)NCC2CC2)c1,CC(C)c1cccc(C(=O)O)c1 + NCC1CC1,0.238
H,CNC(=O)c1cccc(C(C)C)c1,CC(C)c1cccc(C(=O)O)c1 + CN,0.242
formyl,CC(C)c1cccc(C(=O)NCC=O)c1,CC(C)c1cccc(C(=O)O)c1 + NCC=O,0.246
amino,CC(C)c1cccc(C(=O)NCN)c1,CC(C)c1cccc(C(=O)O)c1 + NCN,0.250
ethyl,CCCNC(=O)c1cccc(C(C)C)c1,CC(C)c1cccc(C(=O)O)c1 + CCCN,0.254
acetyl,CC(=O)CNC(=O)c1cccc(C(C)C)c1,CC(=O)CN + CC(C)c1cccc(C(=O)O)c1,0.275
isopropyl,CC(C)CNC(=O)c1cccc(C(C)C)c1,CC(C)CN + CC(C)c1cccc(C(=O)O)c1,0.275

## Proton affinity

substituent,molecule,product,proton affinity (eV)
nitro,O=[N+]([O-])c1cnc(S)cn1,O=[N+]([O-])c1c[nH+]c(S)cn1,8.527
cyano,N#Cc1cnc(S)cn1,N#Cc1c[nH+]c(S)cn1,8.559
trifluoromethyl,FC(F)(F)c1cnc(S)cn1,FC(F)(F)c1c[nH+]c(S)cn1,8.724
fluoro,Fc1cnc(S)cn1,Fc1c[nH+]c(S)cn1,8.788
methylsulfonyl,CS(=O)(=O)c1cnc(S)cn1,CS(=O)(=O)c1c[nH+]c(S)cn1,8.791
carboxy,O=C(O)c1cnc(S)cn1,O=C(O)c1c[nH+]c(S)cn1,8.835
formyl,O=Cc1cnc(S)cn1,O=Cc1c[nH+]c(S)cn1,8.853
bromo,Sc1cnc(Br)cn1,Sc1cnc(Br)c[nH+]1,8.880
acetyl,CC(=O)c1cnc(S)cn1,CC(=O)c1c[nH+]c(S)cn1,8.993
ethynyl,C#Cc1cnc(S)cn1,C#Cc1c[nH+]c(S)cn1,9.026
methoxycarbonyl,COC(=O)c1cnc(S)cn1,COC(=O)c1c[nH+]c(S)cn1,9.035
acetoxy,CC(=O)Oc1cnc(S)cn1,CC(=O)Oc1c[nH+]c(S)cn1,9.142
vinyl,C=Cc1cnc(S)cn1,C=Cc1c[nH+]c(S)cn1,9.207
methylthio,CSc1cnc(S)cn1,CSc1c[nH+]c(S)cn1,9.219
hydroxymethyl,OCc1cnc(S)cn1,OCc1c[nH+]c(S)cn1,9.261
isopropyl,CC(C)c1cnc(S)cn1,CC(C)c1c[nH+]c(S)cn1,9.279
phenyl,Sc1cnc(-c2ccccc2)cn1,Sc1cnc(-c2ccccc2)c[nH+]1,9.289
tert-butyl,CC(C)(C)c1cnc(S)cn1,CC(C)(C)c1c[nH+]c(S)cn1,9.333
aminomethyl,NCc1cnc(S)cn1,NCc1c[nH+]c(S)cn1,9.366
dimethylamino,CN(C)c1cnc(S)cn1,CN(C)c1c[nH+]c(S)cn1,9.604